Geometry and vibrations, computed (gas phase, Å, at the energy minimum)

**CC(C)(C)CC(=O)O/N=C/C(F)F, C8H13F2NO2**

26
C8H13F2NO2
O 0.532 -0.415 2.049
H -0.704 0.003 -1.955
C 1.322 -0.650 -0.222
H 2.180 -1.222 0.133
H -0.296 3.600 0.268
H -0.714 -3.448 -0.505
H 1.931 -2.676 -1.907
C 0.727 0.047 0.967
F -2.413 4.482 1.733
H -1.478 -0.480 -0.442
H -1.384 3.591 3.197
H 1.262 -1.345 -2.859
C -0.036 -2.765 0.009
H -0.520 -2.418 0.920
C 1.012 -2.149 -2.165
F -0.484 5.209 2.444
H 1.668 0.095 -0.939
C 0.326 -1.605 -0.915
C -0.939 -0.849 -1.316
N -0.242 2.036 1.645
O 0.396 1.345 0.609
C -0.526 3.212 1.256
H 0.355 -2.850 -2.681
H -1.610 -1.511 -1.864
C -1.220 4.087 2.244
H 0.856 -3.325 0.296

Vibrational wavenumbers, cm⁻¹: 22, 32, 43, 68, 107, 127, 169, 224, 237, 250, 278, 287, 303, 309, 349, 392, 405, 434, 473, 499, 542, 598, 647, 750, 806, 894, 928, 948, 950, 955, 957, 967, 978, 1055, 1066, 1106, 1117, 1137, 1171, 1225, 1252, 1278, 1310, 1321, 1356, 1381, 1405, 1410, 1424, 1436, 1480, 1487, 1491, 1492, 1513, 1516, 1523, 1699, 1850, 3025, 3028, 3034, 3061, 3102, 3104, 3105, 3106, 3111, 3120, 3128, 3137, 3153
Zero-point energy: 131.0 kcal/mol
Entropy at 298.15 K (vibrations below 60 cm^-1 counted as 60): 503.0 J/(mol K)
Rotational constants (GHz): 1.923, 0.280, 0.269

**CC(C)(C)CC(=O)O/N=C\C(F)F, C8H13F2NO2**

26
C8H13F2NO2
H -2.069 2.699 0.140
H 0.262 2.915 2.075
C -0.706 -0.092 -1.372
H -0.227 0.508 2.557
H 0.975 -0.081 1.403
C -0.061 0.244 1.513
H -2.489 1.009 0.409
F 2.373 -4.395 -1.038
H 1.557 2.380 1.000
H -2.079 2.045 1.781
C 0.334 -3.351 -1.406
C -0.009 1.132 -0.851
F 1.634 -3.049 0.520
O -1.818 -0.165 -1.790
N -0.461 -2.384 -1.636
C 0.496 2.629 1.049
H -0.032 -4.337 -1.660
H -0.314 1.968 -1.480
C -1.841 1.818 0.741
C -0.366 1.444 0.619
H -0.704 -0.605 1.278
C 1.714 -3.231 -0.822
H 1.069 0.997 -0.939
H 0.317 3.494 0.409
O 0.151 -1.177 -1.256
H 2.293 -2.415 -1.246

Vibrational wavenumbers, cm⁻¹: 17, 34, 38, 57, 99, 128, 194, 227, 246, 268, 282, 287, 300, 316, 376, 392, 411, 437, 454, 508, 616, 648, 660, 743, 806, 875, 898, 932, 943, 955, 955, 966, 971, 1054, 1066, 1086, 1117, 1141, 1154, 1226, 1248, 1277, 1306, 1322, 1352, 1386, 1405, 1406, 1411, 1436, 1479, 1486, 1490, 1492, 1513, 1516, 1522, 1700, 1853, 3026, 3030, 3034, 3061, 3102, 3105, 3108, 3109, 3112, 3121, 3125, 3131, 3205
Zero-point energy: 131.2 kcal/mol
Entropy at 298.15 K (vibrations below 60 cm^-1 counted as 60): 500.1 J/(mol K)
Rotational constants (GHz): 1.403, 0.402, 0.345

**CC(C)(C)CC(=O)O/N=C/C(N)=O, C8H14N2O3**

27
C8H14N2O3
H 0.798 -3.706 -1.680
C -0.305 -1.195 -1.568
H 2.300 -0.311 -1.253
H 2.966 -1.825 -0.646
H -2.825 1.674 1.319
H -1.293 -1.440 -1.175
N -0.786 2.021 1.070
H -0.278 -1.698 1.186
O 1.561 0.938 0.825
N -1.260 4.657 1.150
H 1.486 -1.653 1.356
H 1.444 -3.750 -0.038
C 0.676 -3.305 -0.673
H -0.300 -3.617 -0.299
C -2.000 2.370 1.224
H -1.415 5.646 1.187
O -3.470 4.191 1.427
C 0.642 -1.295 0.766
H -0.227 -0.109 -1.636
C 0.798 -1.783 -0.691
H -0.232 -1.597 -2.578
H -0.335 4.281 1.044
C 2.165 -1.391 -1.246
H 2.268 -1.759 -2.267
C -2.318 3.831 1.278
O -0.683 0.627 1.038
C 0.624 0.201 0.880

Vibrational wavenumbers, cm⁻¹: 23, 32, 43, 74, 109, 119, 170, 217, 238, 276, 282, 286, 290, 292, 312, 350, 391, 402, 436, 455, 530, 586, 595, 641, 739, 749, 804, 877, 922, 940, 955, 957, 967, 969, 982, 998, 1056, 1066, 1110, 1124, 1224, 1252, 1278, 1301, 1321, 1356, 1405, 1410, 1416, 1436, 1480, 1487, 1491, 1492, 1513, 1516, 1523, 1617, 1664, 1772, 1844, 3026, 3028, 3034, 3062, 3102, 3104, 3106, 3107, 3111, 3121, 3127, 3172, 3598, 3743
Zero-point energy: 139.5 kcal/mol
Entropy at 298.15 K (vibrations below 60 cm^-1 counted as 60): 507.8 J/(mol K)
Rotational constants (GHz): 2.016, 0.307, 0.291

**CC(C)(C)CC(=O)O/N=C\C(N)=O, C8H14N2O3**

27
C8H14N2O3
H -2.091 -1.847 -0.530
H -0.312 -1.291 2.746
H -2.963 -0.306 -0.505
N 1.547 1.472 -0.796
C 0.416 -0.568 -0.491
H -1.628 0.867 2.787
H -3.396 -1.583 0.630
C -2.301 0.446 2.038
C 2.489 2.058 -1.429
H -0.510 -2.434 1.410
H -3.122 -0.046 2.561
N 3.490 0.307 -2.841
H -2.717 1.268 1.454
C -1.016 -1.682 2.009
H 2.834 -0.352 -2.465
H -1.829 -2.165 2.551
O 4.272 2.432 -2.877
H -0.846 1.069 -0.102
O 1.443 0.115 -1.132
C -0.441 0.222 0.455
C 3.495 1.596 -2.451
H 2.591 3.108 -1.188
H 4.175 0.031 -3.519
H 0.221 0.668 1.201
C -1.571 -0.554 1.141
C -2.559 -1.108 0.116
O 0.329 -1.725 -0.773

Vibrational wavenumbers, cm⁻¹: 25, 37, 57, 89, 111, 136, 177, 206, 227, 260, 283, 315, 333, 338, 349, 380, 392, 405, 417, 514, 548, 553, 593, 639, 739, 753, 789, 844, 907, 928, 940, 950, 957, 966, 972, 988, 1058, 1069, 1114, 1151, 1202, 1255, 1296, 1323, 1323, 1383, 1402, 1404, 1404, 1433, 1444, 1487, 1494, 1499, 1512, 1518, 1531, 1613, 1667, 1753, 1845, 3024, 3029, 3033, 3049, 3087, 3097, 3100, 3101, 3109, 3136, 3139, 3202, 3595, 3740
Zero-point energy: 139.7 kcal/mol
Entropy at 298.15 K (vibrations below 60 cm^-1 counted as 60): 501.4 J/(mol K)
Rotational constants (GHz): 2.086, 0.322, 0.298

**CC(C)(C)CC(=O)O/N=C\Cc1ccccc1, C14H19NO2**

36
C14H19NO2
C 3.040 -0.933 -0.941
H 0.173 1.976 -0.042
C -1.482 1.321 1.189
C -2.419 2.014 0.203
C 1.068 -2.498 -1.198
H 3.801 -1.534 -1.439
C -0.821 -1.929 -2.584
O 1.173 1.187 2.936
H 3.849 -1.886 0.934
C 0.977 1.187 1.759
H 1.563 -3.197 -0.536
H -0.820 -0.711 1.605
H 1.473 0.566 -2.567
H -1.322 1.084 3.344
C 3.169 -1.140 0.542
C 1.676 -1.279 -1.496
C -0.223 -0.710 -2.884
C -1.988 1.538 2.613
H -0.632 -3.768 -1.493
H -2.098 1.838 -0.825
H -1.021 -0.361 -0.115
H -1.785 -2.180 -3.002
H -2.980 1.098 2.727
C -0.083 1.953 1.017
H -2.061 2.603 2.839
H -3.435 1.633 0.312
H -2.442 3.091 0.376
N 2.553 -0.497 1.458
H -2.438 -0.595 0.916
C 1.016 -0.389 -2.340
H -0.721 -0.008 -3.539
O 1.684 0.434 0.849
H -0.096 2.973 1.403
C -1.432 -0.174 0.878
C -0.172 -2.821 -1.736
H 3.254 0.114 -1.161

Vibrational wavenumbers, cm⁻¹: 21, 36, 39, 51, 69, 99, 131, 147, 198, 221, 237, 273, 288, 301, 309, 313, 347, 379, 395, 408, 427, 444, 473, 477, 587, 627, 630, 675, 708, 737, 746, 803, 810, 857, 885, 908, 920, 931, 941, 950, 955, 958, 968, 986, 988, 1005, 1020, 1042, 1051, 1059, 1067, 1105, 1128, 1173, 1201, 1215, 1224, 1235, 1253, 1276, 1318, 1324, 1338, 1345, 1359, 1369, 1403, 1408, 1433, 1477, 1479, 1486, 1488, 1491, 1493, 1512, 1515, 1523, 1534, 1633, 1652, 1687, 1839, 3021, 3026, 3029, 3050, 3056, 3097, 3098, 3099, 3100, 3104, 3112, 3116, 3125, 3170, 3171, 3178, 3186, 3195, 3207
Zero-point energy: 191.5 kcal/mol
Entropy at 298.15 K (vibrations below 60 cm^-1 counted as 60): 552.8 J/(mol K)
Rotational constants (GHz): 0.611, 0.390, 0.280

**CC(C)(C)CC(=O)O/N=C/[N+](=O)[O-], C7H12N2O4**

25
C7H12N2O4
C -0.657 -0.996 1.202
C -2.952 -0.390 0.442
H 2.809 2.343 1.250
N 4.664 1.678 0.398
H -1.136 1.460 -0.056
O 5.216 2.399 1.223
H -3.588 -0.130 -0.406
N 2.567 1.036 -0.393
C 0.437 0.499 -1.108
H -0.606 -0.149 1.888
H -3.375 -1.272 0.922
H -2.159 -1.649 -1.840
C 3.203 1.717 0.462
H -1.076 -1.845 1.742
O 5.208 0.971 -0.424
H -1.901 -2.742 -0.478
H 0.361 -1.259 0.910
H -2.982 0.434 1.157
C -1.520 -1.852 -0.980
O 1.207 1.191 -0.165
C -1.006 0.603 -0.716
O 0.905 -0.075 -2.037
C -1.523 -0.672 -0.013
H -1.577 0.768 -1.629
H -0.519 -2.068 -1.349

Vibrational wavenumbers, cm⁻¹: 15, 29, 43, 74, 109, 120, 170, 221, 240, 280, 288, 292, 302, 313, 349, 391, 402, 436, 458, 545, 641, 720, 751, 757, 803, 881, 918, 924, 942, 955, 958, 968, 1004, 1038, 1055, 1066, 1113, 1221, 1249, 1276, 1279, 1321, 1353, 1384, 1406, 1412, 1437, 1480, 1487, 1491, 1493, 1514, 1516, 1523, 1611, 1673, 1868, 3026, 3028, 3034, 3064, 3102, 3105, 3106, 3108, 3112, 3123, 3127, 3220
Zero-point energy: 124.0 kcal/mol
Entropy at 298.15 K (vibrations below 60 cm^-1 counted as 60): 497.6 J/(mol K)
Rotational constants (GHz): 2.038, 0.309, 0.294